**Geometry of O=[N+]([O-])c1ccc(C#CCC2CCC2)cc1, C13H13NO2 (calculated, gas phase, Å, at the energy minimum)**

Rotational constants (GHz): 1.575, 0.173, 0.173

29
C13H13NO2
O -0.95 4.79 -3.93
N -0.72 3.62 -4.23
O -0.82 3.17 -5.36
C -0.31 2.71 -3.16
C -0.18 3.21 -1.87
C 0.23 2.35 -0.86
C 0.50 1.00 -1.15
C 0.94 0.12 -0.11
C 1.32 -0.62 0.77
C 1.76 -1.52 1.83
C 0.60 -2.19 2.56
C -0.53 -1.32 3.16
C -1.52 -2.44 2.77
C -0.48 -2.95 1.76
C 0.36 0.53 -2.46
C -0.05 1.39 -3.47
H -0.39 4.25 -1.67
H 0.34 2.71 0.15
H 2.41 -2.29 1.40
H 2.36 -0.96 2.54
H 1.01 -2.84 3.33
H -0.45 -1.03 4.20
H -0.69 -0.43 2.55
H -2.50 -2.15 2.39
H -1.66 -3.15 3.59
H -0.35 -4.02 1.63
H -0.62 -2.49 0.78
H 0.57 -0.50 -2.67
H -0.16 1.05 -4.49